**Reaction enthalpies from bond strengths (computed, gas phase, 298.15 K, bond dissociation enthalpies in kJ/mol, ±2 kJ/mol)**

CSC(CC[N+](=O)[O-])COC(C)=O + Br (hydrogen bromide) → O=[N+]([O-])CCBr + CSCCOC(C)=O; broken C-C in CSC(CC[N+](=O)[O-])COC(C)=O 354.5, Br-H in Br (hydrogen bromide) 364.7; formed C-Br in O=[N+]([O-])CCBr 291.8, C-H in CSCCOC(C)=O 388.7; ΔH 719.2 - 680.5 = 38.7 kJ/mol

CSCCC(COC(C)=O)OC(C)=O + [H][H] (hydrogen) → CC(=O)O (acetic acid) + CSCCCCOC(C)=O; broken O-C in CSCCC(COC(C)=O)OC(C)=O 377.8, H-H in [H][H] (hydrogen) 435.4; formed O-H in CC(=O)O (acetic acid) 457.3, C-H in CSCCCCOC(C)=O 415.0; ΔH 813.2 - 872.3 = -59.1 kJ/mol

CSCCC(Cl)CC(C)(C)C + [H][H] (hydrogen) → C (methane) + CSCCC(Cl)CC(C)C; broken C-C in CSCCC(Cl)CC(C)(C)C 354.2, H-H in [H][H] (hydrogen) 435.4; formed C-H in C (methane) 438.0, C-H in CSCCC(Cl)CC(C)C 404.4; ΔH 789.6 - 842.4 = -52.8 kJ/mol